Bond lengths and angles of C[C@@H]1N[C@@H]2[C@@H](S1)[C@H](C#N)CC[C@@H]2C(=O)O, calculated (gas phase, atoms numbered as in the SMILES, hydrogens last)

bond     length (Å)
C1-C2    1.515
C2-N3    1.453
N3-C4    1.451
C4-C5    1.532
C5-S6    1.809
C5-C7    1.526
C7-C8    1.465
C8#N9    1.156
C7-C10   1.539
C10-C11  1.527
C11-C12  1.539
C12-C13  1.511
C13=O14  1.206
C13-O15  1.346
S6-C2    1.876
C12-C4   1.521
C1-H16   1.089
C1-H17   1.089
C1-H18   1.089
C2-H19   1.087
N3-H20   1.014
C4-H21   1.095
C5-H22   1.091
C7-H23   1.094
C10-H24  1.089
C10-H25  1.093
C11-H26  1.092
C11-H27  1.088
C12-H28  1.093
O15-H29  0.966

angle      value (degrees)
C1-C2-N3   112.5
C1-C2-S6   110.1
N3-C2-S6   107.7
C2-N3-C4   107.2
N3-C4-C5   107.8
N3-C4-C12  116.2
C5-C4-C12  112.3
C4-C5-S6   103.2
C4-C5-C7   109.6
S6-C5-C7   115.8
C5-S6-C2   91.7
C5-C7-C8   112.0
C5-C7-C10  108.4
C8-C7-C10  110.2